**Bond lengths and angles of C=C/C=C(/C(=O)CN)C1CC1 (computed, gas phase, atoms numbered as in the SMILES, hydrogens last)**

{"bond": "C1=C2", "length_angstrom": 1.340}
{"bond": "C2-C3", "length_angstrom": 1.450}
{"bond": "C3=C4", "length_angstrom": 1.351}
{"bond": "C4-C5", "length_angstrom": 1.491}
{"bond": "C5=O6", "length_angstrom": 1.216}
{"bond": "C5-C7", "length_angstrom": 1.529}
{"bond": "C7-N8", "length_angstrom": 1.447}
{"bond": "C4-C9", "length_angstrom": 1.487}
{"bond": "C9-C10", "length_angstrom": 1.506}
{"bond": "C10-C11", "length_angstrom": 1.500}
{"bond": "C11-C9", "length_angstrom": 1.501}

{"angle": "C1-C2-C3", "value_degrees": 122.0}
{"angle": "C2-C3-C4", "value_degrees": 126.1}
{"angle": "C3-C4-C5", "value_degrees": 119.8}
{"angle": "C3-C4-C9", "value_degrees": 124.2}
{"angle": "C5-C4-C9", "value_degrees": 115.9}
{"angle": "C4-C5-O6", "value_degrees": 120.4}
{"angle": "C4-C5-C7", "value_degrees": 119.9}
{"angle": "O6-C5-C7", "value_degrees": 119.7}
{"angle": "C5-C7-N8", "value_degrees": 114.7}
{"angle": "C4-C9-C10", "value_degrees": 121.2}
{"angle": "C4-C9-C11", "value_degrees": 119.0}
{"angle": "C10-C9-C11", "value_degrees": 59.9}
{"angle": "C9-C10-C11", "value_degrees": 59.9}
{"angle": "C10-C11-C9", "value_degrees": 60.2}